Calculated conformers (isolated molecules, atoms numbered as in the SMILES, hydrogens last, ±0.4 kJ/mol)

C(=C\[C@H]1C[C@@H]1Oc1ccccc1)/c1ccco1

conformer	shape	relative energy (kJ/mol)
1	C1-C2-C3-C4 152°; C4-C5-O6-C7 -150°; C5-O6-C7-C8 5°; C2-C1-C13-C14 -179°	0.00
2	C1-C2-C3-C4 -4°; C4-C5-O6-C7 -153°; C5-O6-C7-C8 -177°; C2-C1-C13-C14 -180°	3.79
3	C1-C2-C3-C4 18°; C4-C5-O6-C7 84°; C5-O6-C7-C8 179°; C2-C1-C13-C14 180°	6.87
4	C1-C2-C3-C4 -93°; C4-C5-O6-C7 83°; C5-O6-C7-C8 178°; C2-C1-C13-C14 179°	9.08

CS(=O)(=O)/C=C/C=N/c1ccc(C#N)cc1

conformer	shape	relative energy (kJ/mol)
1	C1-S2-C5-C6 115°; C5-C6-C7-N8 -180°; C7-N8-C9-C10 138°	0.00
2	C1-S2-C5-C6 112°; C5-C6-C7-N8 177°; C7-N8-C9-C10 42°	0.36
3	C1-S2-C5-C6 116°; C5-C6-C7-N8 5°; C7-N8-C9-C10 -139°	6.35

CS(=O)(=O)/C=C/C=N\c1ccc(C#N)cc1

conformer	shape	relative energy (kJ/mol)
1	C1-S2-C5-C6 114°; C5-C6-C7-N8 -176°; C7-N8-C9-C10 -122°	0.00
2	C1-S2-C5-C6 -112°; C5-C6-C7-N8 -180°; C7-N8-C9-C10 116°	0.20
3	C1-S2-C5-C6 115°; C5-C6-C7-N8 176°; C7-N8-C9-C10 -65°	0.86
4	C1-S2-C5-C6 -114°; C5-C6-C7-N8 -179°; C7-N8-C9-C10 -88°	1.14
5	C1-S2-C5-C6 -113°; C5-C6-C7-N8 -178°; C7-N8-C9-C10 -94°	1.26

CS(=O)(=O)/C=C\C=N/c1ccc(C#N)cc1

conformer	shape	relative energy (kJ/mol)
1	C1-S2-C5-C6 -115°; C5-C6-C7-N8 -172°; C7-N8-C9-C10 65°	0.00
2	C1-S2-C5-C6 -110°; C5-C6-C7-N8 173°; C7-N8-C9-C10 116°	1.08
3	C1-S2-C5-C6 -83°; C5-C6-C7-N8 167°; C7-N8-C9-C10 121°	1.73

CS(=O)(=O)/C=C\C=N\c1ccc(C#N)cc1

conformer	shape	relative energy (kJ/mol)
1	C1-S2-C5-C6 -108°; C5-C6-C7-N8 -178°; C7-N8-C9-C10 -40°	0.00
2	C1-S2-C5-C6 87°; C5-C6-C7-N8 -71°; C7-N8-C9-C10 -51°	12.34
3	C1-S2-C5-C6 -179°; C5-C6-C7-N8 179°; C7-N8-C9-C10 -89°	13.24
4	C1-S2-C5-C6 -85°; C5-C6-C7-N8 43°; C7-N8-C9-C10 -57°	16.19

NC[C@H]1CC[C@H]1C(N)=O

conformer	shape	relative energy (kJ/mol)
1	H10-N1-C2-C3 -60°; N1-C2-C3-C4 -174°; C5-C6-C7-N8 175°; C6-C7-N8-H20 -24°; hydrogen bond N8-H···N1 2.12 Å	0.00
2	H10-N1-C2-C3 177°; N1-C2-C3-C4 173°; C5-C6-C7-N8 145°; C6-C7-N8-H20 -24°; hydrogen bond N8-H···N1 1.98 Å	6.79
3	H10-N1-C2-C3 94°; N1-C2-C3-C4 -171°; C5-C6-C7-N8 -144°; C6-C7-N8-H20 -14°	10.71
4	H10-N1-C2-C3 63°; N1-C2-C3-C4 -43°; C5-C6-C7-N8 43°; C6-C7-N8-H20 174°; hydrogen bond N8-H···N1 2.02 Å	12.13
5	H10-N1-C2-C3 63°; N1-C2-C3-C4 -175°; C5-C6-C7-N8 -157°; C6-C7-N8-H20 22°	13.31